Computed geometry (isolated molecules, Å, at the energy minimum):

CN(CC(F)(F)F)C(=O)CC(=O)O, C6H8F3NO3

Rotational constants (GHz): 1.754, 0.382, 0.351

21
CN(CC(F)(F)F)C(=O)CC(=O)O
C -0.1800 -0.1150 -1.8104
N 0.2424 -0.4775 -0.4627
C 0.3732 -1.8760 -0.1284
C -0.9704 -2.5357 0.0988
F -0.8042 -3.8157 0.4334
F -1.6626 -1.9379 1.0648
F -1.7262 -2.5032 -1.0099
C 0.4564 0.4364 0.5166
O 0.8004 0.0952 1.6472
C 0.2756 1.8882 0.1331
C 0.3058 2.9369 1.2469
O 0.0262 4.0748 0.9851
O 0.6647 2.5449 2.4606
H 0.0130 -0.9588 -2.4656
H -1.2440 0.1130 -1.8552
H 0.3872 0.7363 -2.1750
H 0.8729 -2.4112 -0.9339
H 0.9481 -1.9674 0.7882
H -0.6604 2.0331 -0.4028
H 1.0678 2.1672 -0.5647
H 0.8142 1.5725 2.4337

CN(CC(F)(F)F)C(=O)CC(F)(F)F, C6H7F6NO

Rotational constants (GHz): 1.078, 0.424, 0.359

21
CN(CC(F)(F)F)C(=O)CC(F)(F)F
C -0.7942 -0.2064 -2.1582
N -0.3352 -0.0804 -0.7795
C -0.3221 -1.2626 0.0396
C 0.8991 -2.1310 -0.1930
F 0.8563 -3.2075 0.5951
F 2.0300 -1.4705 0.0809
F 0.9821 -2.5526 -1.4568
C 0.2102 1.1212 -0.4217
O 0.2968 2.0394 -1.2133
C 0.6849 1.3201 1.0119
C -0.4246 1.7643 1.9328
F 0.0570 2.0271 3.1517
F -1.0395 2.8585 1.4952
F -1.3655 0.8144 2.0809
H -1.5249 -1.0096 -2.2072
H -1.2506 0.7295 -2.4617
H 0.0276 -0.4298 -2.8367
H -1.1970 -1.8705 -0.1855
H -0.3582 -1.0218 1.0963
H 1.1537 0.4438 1.4495
H 1.4139 2.1244 0.9799

CN(CC(F)(F)F)C(=O)CC=O, C6H8F3NO2

Rotational constants (GHz): 2.053, 0.488, 0.440

20
CN(CC(F)(F)F)C(=O)CC=O
C 0.9085 0.1155 -1.1741
N 0.0706 -0.3271 -0.0661
C -0.3846 -1.6941 -0.0510
C -1.5112 -1.9408 -1.0308
F -1.1179 -1.7475 -2.2996
F -1.9388 -3.2019 -0.9347
F -2.5482 -1.1345 -0.8149
C -0.3793 0.4961 0.9282
O -1.0714 0.1001 1.8482
C 0.0812 1.9448 0.8765
C 1.4306 2.0486 1.5460
O 2.4392 2.3776 0.9717
H 1.4780 -0.7391 -1.5310
H 0.3170 0.4995 -2.0049
H 1.6120 0.8737 -0.8460
H -0.7573 -1.9252 0.9428
H 0.4297 -2.3696 -0.3095
H -0.6466 2.4999 1.4649
H 0.1418 2.3482 -0.1297
H 1.4467 1.7760 2.6138

CN(CC(F)(F)F)C(=O)CO, C5H8F3NO2

Rotational constants (GHz): 2.180, 0.625, 0.558

19
CN(CC(F)(F)F)C(=O)CO
C 1.2506 0.3697 -0.9839
N 0.2687 -0.3060 -0.1509
C -0.6094 -1.2753 -0.7555
C -1.7020 -0.6297 -1.5811
F -1.1957 0.0524 -2.6211
F -2.4284 0.2259 -0.8667
F -2.5209 -1.5600 -2.0763
C 0.0628 0.0178 1.1537
O -0.7945 -0.5131 1.8426
C 0.9578 1.0814 1.7711
O 0.5793 1.3005 3.0960
H 0.8416 1.2590 -1.4622
H 2.1185 0.6474 -0.3941
H 1.5774 -0.3170 -1.7613
H -1.0864 -1.8512 0.0324
H -0.0474 -1.9381 -1.4123
H 1.9998 0.7498 1.7222
H 0.8765 2.0051 1.1907
H -0.1483 0.6815 3.2565

CN(CC(F)(F)F)C(=O)C[Si](C)(C)C, C8H16F3NOSi

Rotational constants (GHz): 1.042, 0.343, 0.339

30
CN(CC(F)(F)F)C(=O)C[Si](C)(C)C
C -1.7582 1.6539 0.1742
N -0.4627 1.7241 -0.4845
C 0.3147 2.9288 -0.3631
C 1.0661 2.9880 0.9488
F 1.7915 4.1075 1.0236
F 1.8913 1.9528 1.1029
F 0.2317 2.9829 2.0020
C 0.0510 0.7118 -1.2623
O 1.1069 0.8501 -1.8613
C -0.6952 -0.5865 -1.2908
Si 0.0853 -1.8433 -0.0993
C -0.0517 -1.2143 1.6542
C 1.8714 -2.0775 -0.5586
C -0.8660 -3.4396 -0.2764
H -2.5557 1.4654 -0.5432
H -1.7812 0.8872 0.9465
H -1.9498 2.6089 0.6535
H 1.0499 2.9518 -1.1628
H -0.3213 3.8114 -0.4178
H -1.7568 -0.4886 -1.0712
H -0.5832 -0.9953 -2.2952
H -1.0911 -1.1315 1.9760
H 0.4477 -1.9022 2.3386
H 0.4221 -0.2378 1.7672
H 2.4048 -1.1277 -0.5238
H 1.9689 -2.4705 -1.5712
H 2.3569 -2.7755 0.1254
H -1.9151 -3.3123 -0.0055
H -0.4463 -4.2082 0.3744
H -0.8258 -3.8137 -1.3003

CN(CC(F)F)C(=O)CBr, C5H8BrF2NO

Rotational constants (GHz): 1.665, 0.454, 0.427

18
CN(CC(F)F)C(=O)CBr
C -0.7650 -0.5504 1.3168
N 0.0357 0.2359 0.3943
C -0.6037 1.3662 -0.2495
C -1.2016 0.9860 -1.5830
F -2.1895 0.0655 -1.3968
F -1.7752 2.0824 -2.1379
C 1.2713 -0.0987 -0.0627
O 1.8327 0.5469 -0.9348
C 1.9675 -1.2931 0.5501
Br 1.1972 -2.9443 -0.1280
H -0.1454 -1.2559 1.8568
H -1.2345 0.1178 2.0371
H -1.5395 -1.1049 0.7892
H 0.1283 2.1521 -0.4168
H -1.4025 1.7355 0.3914
H -0.4778 0.5725 -2.2809
H 1.9035 -1.3361 1.6318
H 2.9986 -1.2772 0.2229